Conformers, computed (isolated molecules, atoms numbered as in the SMILES, hydrogens last, from a machine-learned potential, ±0.1 kcal/mol)

CC(=O)[C@@H]1C[C@@H](/C=C\c2nc[nH]n2)C[C@@H]2C[C@H](C=O)CCO[C@@H]21

conformer	shape	energy above the lowest (kcal/mol)
1	C1-C2-C4-C5 -32°; C5-C6-C7-C8 -82°; C7-C8-C9-N10 5°; C16-C17-C18-O19 121°; C2 on C4 equatorial; C7 on C6 axial; C16 on C15 equatorial; O22 on C23 axial	0.00
2	C1-C2-C4-C5 16°; C5-C6-C7-C8 -153°; C7-C8-C9-N10 172°; C16-C17-C18-O19 124°; C2 on C4 equatorial; C7 on C6 axial; C16 on C15 equatorial; O22 on C23 axial	0.76
3	C1-C2-C4-C5 -43°; C5-C6-C7-C8 -148°; C7-C8-C9-N10 -6°; C16-C17-C18-O19 -6°	1.18
4	C1-C2-C4-C5 179°; C5-C6-C7-C8 -149°; C7-C8-C9-N10 -10°; C16-C17-C18-O19 1°	3.14
5	C1-C2-C4-C5 -8°; C5-C6-C7-C8 -139°; C7-C8-C9-N10 168°; C16-C17-C18-O19 125°	3.35

CC#CCNC(=O)[C@@H](N)[SiH3]

conformer	shape	energy above the lowest (kcal/mol)
1	C3-C4-N5-C6 101°; C4-N5-C6-O7 9°; N5-C6-C8-N9 -12°; C6-C8-N9-H18 -81°	0.00
2	C3-C4-N5-C6 166°; C4-N5-C6-O7 -1°; N5-C6-C8-N9 12°; C6-C8-N9-H18 -156°	0.17
3	C3-C4-N5-C6 147°; C4-N5-C6-O7 0°; N5-C6-C8-N9 13°; C6-C8-N9-H18 -157°	0.17
4	C3-C4-N5-C6 172°; C4-N5-C6-O7 -1°; N5-C6-C8-N9 12°; C6-C8-N9-H18 -156°	0.19
5	C3-C4-N5-C6 -160°; C4-N5-C6-O7 -1°; N5-C6-C8-N9 14°; C6-C8-N9-H18 -155°	0.36

CN(C)/C=C(/O)CCc1ccccc1

conformer	shape	energy above the lowest (kcal/mol)
1	C1-N2-C4-C5 124°; C4-C5-O6-H22 -1°; C4-C5-C7-C8 114°; C5-C7-C8-C9 -64°; C7-C8-C9-C10 -81°	0.00
2	C1-N2-C4-C5 126°; C4-C5-O6-H22 164°; C4-C5-C7-C8 114°; C5-C7-C8-C9 -62°; C7-C8-C9-C10 -88°	1.82
3	C1-N2-C4-C5 115°; C4-C5-O6-H22 1°; C4-C5-C7-C8 -111°; C5-C7-C8-C9 179°; C7-C8-C9-C10 -84°	2.01
4	C1-N2-C4-C5 117°; C4-C5-O6-H22 -160°; C4-C5-C7-C8 107°; C5-C7-C8-C9 63°; C7-C8-C9-C10 69°	2.51
5	C1-N2-C4-C5 117°; C4-C5-O6-H22 -4°; C4-C5-C7-C8 82°; C5-C7-C8-C9 57°; C7-C8-C9-C10 -100°	2.96

CN(C)/C=C(\O)CCc1ccccc1

conformer	shape	energy above the lowest (kcal/mol)
1	C1-N2-C4-C5 -122°; C4-C5-O6-H22 1°; C4-C5-C7-C8 116°; C5-C7-C8-C9 -58°; C7-C8-C9-C10 98°	0.00
2	C1-N2-C4-C5 116°; C4-C5-O6-H22 1°; C4-C5-C7-C8 118°; C5-C7-C8-C9 -60°; C7-C8-C9-C10 92°	0.03
3	C1-N2-C4-C5 -118°; C4-C5-O6-H22 0°; C4-C5-C7-C8 -117°; C5-C7-C8-C9 -178°; C7-C8-C9-C10 77°	1.26
4	C1-N2-C4-C5 -117°; C4-C5-O6-H22 0°; C4-C5-C7-C8 -1°; C5-C7-C8-C9 -179°; C7-C8-C9-C10 81°	1.97